Proton affinities of CC(=O)OC1CCC(F)C(C(=O)O)C1, computed (gas phase, 298.15 K, ±0.6 kcal/mol)

ion formed,atom,proton affinity (kcal/mol)
CC(=[OH+])OC1CCC(F)C(C(=O)O)C1,O,203.6
CC(=O)OC1CCC(F)C(C(O)=[OH+])C1,O,199.6